## Bond strengths of N#CCOC(=O)C(N)C(F)(F)F, calculated (gas phase, 298.15 K, some bonds left out, ±2 kJ/mol)

bond	radicals formed	bond dissociation enthalpy (kJ/mol)
C-C	[C]#N + [CH2]OC(=O)C(N)C(F)(F)F	475.4
C-O	[CH2]C#N + NC(C([O])=O)C(F)(F)F	324.2
C-O	N#CC[O] + NC([C]=O)C(F)(F)F	417.2
C-C	N#CCO[C]=O + N[CH]C(F)(F)F	347.8
C-N	N#CCOC(=O)[CH]C(F)(F)F + amino radical, [NH2]	358.4
C-F	N#CCOC(=O)C(N)[C](F)F + fluorine atom, [F]	529.5
C-H	N#C[CH]OC(=O)C(N)C(F)(F)F + hydrogen atom, [H]	385.0
C-H	N#CCOC(=O)[C](N)C(F)(F)F + hydrogen atom, [H]	338.2
N-H	N#CCOC(=O)C([NH])C(F)(F)F + hydrogen atom, [H]	438.8